# Calculated vibrations of NC/C=C(/CF)C1CC1, C7H12FN (isolated molecules, harmonic)

Frequencies (harmonic, cm-1): 48, 64, 94, 142, 172, 211, 242, 271, 350, 394, 465, 544, 669, 736, 807, 827, 844, 886, 926, 944, 970, 1025, 1044, 1057, 1061, 1086, 1114, 1134, 1140, 1176, 1205, 1213, 1234, 1268, 1317, 1347, 1407, 1414, 1446, 1473, 1510, 1513, 1516, 1659, 1723, 3025, 3054, 3066, 3116, 3144, 3145, 3149, 3157, 3231, 3244, 3502, 3589
Zero-point energy: 114.5 kcal/mol
Entropy at 298.15 K (vibrations below 60 cm^-1 counted as 60): 414.8 J/(mol K)
Rotational constants (GHz): 1.895, 1.129, 0.775